Conformers, computed (gas phase, atoms numbered as in the SMILES, hydrogens last, ±0.1 kcal/mol)

C=C(C)CNC(=O)CC(=O)O

conformer: shape, ΔE (kcal/mol)
1: C1-C2-C4-N5 -116°; C2-C4-N5-C6 -104°; C4-N5-C6-O7 -2°; N5-C6-C8-C9 -143°; C6-C8-C9-O10 151°; hydrogen bond O11-H···O7 1.72 Å, 0.00
2: C1-C2-C4-N5 120°; C2-C4-N5-C6 102°; C4-N5-C6-O7 3°; N5-C6-C8-C9 29°; C6-C8-C9-O10 -36°; hydrogen bond N5-H···O10 1.99 Å, 0.33
3: C1-C2-C4-N5 120°; C2-C4-N5-C6 100°; C4-N5-C6-O7 2°; N5-C6-C8-C9 12°; C6-C8-C9-O10 -10°; hydrogen bond N5-H···O10 1.94 Å, 0.37
4: C1-C2-C4-N5 5°; C2-C4-N5-C6 -99°; C4-N5-C6-O7 -3°; N5-C6-C8-C9 -142°; C6-C8-C9-O10 151°; hydrogen bond O11-H···O7 1.73 Å, 0.44

CC(=O)c1cc(-c2ccncc2)no1

1: C1-C2-C4-C5 -180°; C5-C6-C7-C8 180°, 0.00
2: C1-C2-C4-C5 0°; C5-C6-C7-C8 1°, 2.27

C=C/C=C(\Br)C(=O)c1ccccc1

1: C1-C2-C3-C4 -180°; C3-C4-C6-O7 -152°; C4-C6-C8-C9 39°, 0.00
2: C1-C2-C3-C4 -180°; C3-C4-C6-O7 -36°; C4-C6-C8-C9 -30°, 0.60
3: C1-C2-C3-C4 32°; C3-C4-C6-O7 43°; C4-C6-C8-C9 30°, 4.80
4: C1-C2-C3-C4 -28°; C3-C4-C6-O7 40°; C4-C6-C8-C9 27°, 4.99

CCOCCOc1cc([C@H](N)Br)co1

1: C1-C2-O3-C4 178°; C2-O3-C4-C5 -89°; O3-C4-C5-O6 175°; C4-C5-O6-C7 -81°; C5-O6-C7-C8 -4°, 0.00
2: C1-C2-O3-C4 -74°; C2-O3-C4-C5 -175°; O3-C4-C5-O6 180°; C4-C5-O6-C7 180°; C5-O6-C7-C8 -1°, 0.82
3: C1-C2-O3-C4 -108°; C2-O3-C4-C5 76°; O3-C4-C5-O6 -79°; C4-C5-O6-C7 172°; C5-O6-C7-C8 1°, 1.37
4: C1-C2-O3-C4 83°; C2-O3-C4-C5 90°; O3-C4-C5-O6 -179°; C4-C5-O6-C7 -180°; C5-O6-C7-C8 0°, 1.82
5: C1-C2-O3-C4 69°; C2-O3-C4-C5 170°; O3-C4-C5-O6 179°; C4-C5-O6-C7 -68°; C5-O6-C7-C8 139°, 2.03

C=C(C)[C@H](CCl)c1ccccc1

1: C1-C2-C4-C5 12°; C2-C4-C5-Cl6 172°; C2-C4-C7-C8 -124°, 0.00
2: C1-C2-C4-C5 12°; C2-C4-C5-Cl6 67°; C2-C4-C7-C8 49°, 0.05
3: C1-C2-C4-C5 -112°; C2-C4-C5-Cl6 173°; C2-C4-C7-C8 -81°, 0.95
4: C1-C2-C4-C5 7°; C2-C4-C5-Cl6 -73°; C2-C4-C7-C8 42°, 1.29
5: C1-C2-C4-C5 99°; C2-C4-C5-Cl6 170°; C2-C4-C7-C8 -82°, 1.56